One bond to hydrogen stretched or pressed: calculated positions (Å) and forces (kcal/mol/Å, ±0.2); atoms in the order of the SMILES, hydrogens last

| molecule | bond | relaxed length (Å) | length (Å) | force on H, away from its neighbour (kcal/mol/Å) | energy above the relaxed shape (kcal/mol) |
| --- | --- | --- | --- | --- | --- |
| C[C@@H]1CC[C@@H]1c1ccc(N)cc1 | C3–H17 | 1.088 | 1.198 | -60.2 | 3.6 |

C[C@@H]1CC[C@@H]1c1ccc(N)cc1:

27
positions, forces
C 1.871 -0.467 -1.531 0.6 0.9 0.1
C 0.858 -1.590 -1.438 1.4 -0.2 -1.3
C 0.020 -1.756 -2.728 22.4 19.1 -45.3
C -1.071 -0.866 -2.094 0.5 0.3 -1.1
C -0.467 -1.195 -0.711 0.0 -0.2 -1.5
C -0.436 -0.168 0.380 -0.4 0.7 0.5
C -1.129 1.036 0.296 0.3 -0.5 -0.4
C -1.084 1.973 1.324 -0.1 0.0 0.0
C -0.335 1.728 2.472 0.0 0.1 -0.1
N -0.230 2.694 3.480 0.5 -0.5 0.8
C 0.364 0.523 2.568 0.3 -0.3 0.3
C 0.307 -0.405 1.539 -0.1 0.0 -0.3
H 2.677 -0.739 -2.213 -0.6 -0.1 0.0
H 2.307 -0.241 -0.558 0.0 0.0 0.1
H 1.410 0.451 -1.903 0.1 -0.4 0.1
H 1.337 -2.496 -1.065 -0.1 0.2 -0.3
H 0.520 -1.376 -3.748 -25.1 -19.9 51.0
H -0.325 -2.780 -2.857 0.9 0.5 -2.2
H -0.923 0.181 -2.355 -0.1 0.0 0.2
H -2.113 -1.128 -2.265 0.1 -0.1 -0.3
H -0.931 -2.110 -0.336 -0.1 -0.1 0.1
H -1.722 1.253 -0.583 0.1 0.0 0.1
H -1.630 2.903 1.231 0.0 0.0 -0.1
H -0.023 2.312 4.389 -0.1 0.2 -0.5
H -1.016 3.320 3.527 -0.4 0.4 0.0
H 0.957 0.317 3.451 -0.2 0.1 -0.2
H 0.855 -1.334 1.636 0.1 -0.1 0.1